Computed geometry and vibrations of CC[C@@H]1C[C@@H]1/C=C\c1ccc(C)cc1, C14H18 (gas phase, Å, at the energy minimum):

32
CC[C@@H]1C[C@@H]1/C=C\c1ccc(C)cc1 C14H18
C -1.8706 2.5308 1.3765
C -0.6136 2.8035 2.1927
C 0.1410 1.5382 2.5044
C 1.6216 1.5518 2.7176
C 1.0604 0.9122 1.4699
C 1.2852 1.5612 0.1654
C 1.1058 1.0073 -1.0444
C 0.5797 -0.3320 -1.3425
C 1.0711 -1.0297 -2.4512
C 0.6036 -2.2966 -2.7677
C -0.3876 -2.9090 -1.9999
C -0.9159 -4.2670 -2.3649
C -0.8958 -2.2063 -0.9097
C -0.4249 -0.9396 -0.5838
H -2.4114 3.4508 1.1582
H -1.6144 2.0553 0.4296
H -2.5456 1.8650 1.9157
H 0.0358 3.4916 1.6490
H -0.8762 3.3017 3.1288
H -0.4148 0.8208 3.0970
H 2.1276 2.4991 2.5881
H 2.0485 0.9056 3.4691
H 1.0626 -0.1684 1.4499
H 1.6735 2.5733 0.1910
H 1.4029 1.5910 -1.9084
H 1.8385 -0.5730 -3.0631
H 1.0147 -2.8196 -3.6218
H -1.3905 -4.7456 -1.5103
H -1.6592 -4.1935 -3.1599
H -0.1173 -4.9159 -2.7207
H -1.6764 -2.6536 -0.3074
H -0.8584 -0.4094 0.2527

Vibrational wavenumbers, cm⁻¹: 6, 22, 45, 67, 100, 125, 168, 199, 236, 271, 296, 305, 355, 397, 416, 435, 464, 502, 588, 637, 668, 718, 733, 750, 788, 805, 825, 838, 854, 865, 886, 938, 968, 985, 989, 996, 1008, 1012, 1039, 1057, 1064, 1067, 1116, 1132, 1145, 1150, 1202, 1207, 1218, 1235, 1247, 1272, 1299, 1324, 1337, 1344, 1360, 1413, 1417, 1430, 1435, 1465, 1494, 1496, 1499, 1502, 1506, 1514, 1554, 1612, 1663, 1686, 3032, 3035, 3037, 3073, 3103, 3108, 3115, 3126, 3134, 3138, 3141, 3161, 3166, 3169, 3175, 3184, 3197, 3229
Zero-point energy: 176.0 kcal/mol
Entropy at 298.15 K (vibrations below 60 cm^-1 counted as 60): 497.5 J/(mol K)
Rotational constants (GHz): 1.413, 0.325, 0.305